# Proton affinities (calculated, isolated molecules, 298.15 K, ±2 kJ/mol)

## C1Cc2nnsc2CO1

ion formed: atom, proton affinity (kJ/mol)
C1Cc2[nH+]nsc2CO1: N, 885
C1Cc2n[nH+]sc2CO1: N, 865
C1Cc2nnsc2C[OH+]1: O, 767

## C#CC1CN(C)CCO1

C#CC1C[NH+](C)CCO1: N, 949
C#CC1CN(C)CC[OH+]1: O, 820

## O=CC1COCCCN1

O=CC1COCCC[NH2+]1: N, 938
O=CC1C[OH+]CCCN1: O, 861

## Nc1ccc[nH]1

[NH3+]c1ccc[nH]1: N, 864